Calculated conformers (isolated molecules, atoms numbered as in the SMILES, hydrogens last, from a machine-learned potential, ±0.1 kcal/mol)

CC(C)(C)CCCCCF

{"conformer": "1", "shape": "C1-C2-C5-C6 62°; C2-C5-C6-C7 -174°; C5-C6-C7-C8 -65°; C6-C7-C8-C9 -174°; C7-C8-C9-F10 -64°", "energy_above_the_lowest_kcal_per_mol": 0.00}
{"conformer": "2", "shape": "C1-C2-C5-C6 61°; C2-C5-C6-C7 -180°; C5-C6-C7-C8 -175°; C6-C7-C8-C9 -65°; C7-C8-C9-F10 -176°", "energy_above_the_lowest_kcal_per_mol": 0.19}
{"conformer": "3", "shape": "C1-C2-C5-C6 62°; C2-C5-C6-C7 -177°; C5-C6-C7-C8 -61°; C6-C7-C8-C9 -61°; C7-C8-C9-F10 74°", "energy_above_the_lowest_kcal_per_mol": 0.54}
{"conformer": "4", "shape": "C1-C2-C5-C6 -175°; C2-C5-C6-C7 96°; C5-C6-C7-C8 179°; C6-C7-C8-C9 180°; C7-C8-C9-F10 -63°", "energy_above_the_lowest_kcal_per_mol": 1.24}
{"conformer": "5", "shape": "C1-C2-C5-C6 56°; C2-C5-C6-C7 -96°; C5-C6-C7-C8 -70°; C6-C7-C8-C9 -178°; C7-C8-C9-F10 63°", "energy_above_the_lowest_kcal_per_mol": 1.94}

OCCCCCc1ccccc1

{"conformer": "1", "shape": "H13-O1-C2-C3 -180°; O1-C2-C3-C4 179°; C2-C3-C4-C5 180°; C3-C4-C5-C6 179°; C4-C5-C6-C7 63°", "energy_above_the_lowest_kcal_per_mol": 0.00}
{"conformer": "2", "shape": "H13-O1-C2-C3 -61°; O1-C2-C3-C4 -177°; C2-C3-C4-C5 179°; C3-C4-C5-C6 -179°; C4-C5-C6-C7 -64°", "energy_above_the_lowest_kcal_per_mol": 0.00}
{"conformer": "3", "shape": "H13-O1-C2-C3 -65°; O1-C2-C3-C4 -61°; C2-C3-C4-C5 179°; C3-C4-C5-C6 -179°; C4-C5-C6-C7 -179°", "energy_above_the_lowest_kcal_per_mol": 0.06}
{"conformer": "4", "shape": "H13-O1-C2-C3 178°; O1-C2-C3-C4 -64°; C2-C3-C4-C5 174°; C3-C4-C5-C6 63°; C4-C5-C6-C7 60°", "energy_above_the_lowest_kcal_per_mol": 0.12}
{"conformer": "5", "shape": "H13-O1-C2-C3 -180°; O1-C2-C3-C4 179°; C2-C3-C4-C5 175°; C3-C4-C5-C6 64°; C4-C5-C6-C7 60°", "energy_above_the_lowest_kcal_per_mol": 0.14}